Calculated electron affinities of radicals (isolated molecules, 298.15 K, ±0.5 kcal/mol):

radical: anion; electron affinity (kcal/mol)
- [NH]Cc1cnc(N)cn1: [NH-]Cc1cnc(N)cn1; 25.5
- [NH]Cc1cnc(C2CC2)cn1: [NH-]Cc1cnc(C2CC2)cn1; 29.0
- [NH]Cc1cnc(CN)cn1: [NH-]Cc1cnc(CN)cn1; 31.8
- [NH]Cc1cnc(CO)cn1: [NH-]Cc1cnc(CO)cn1; 33.6
- [NH]Cc1cnc(Br)cn1: [NH-]Cc1cnc(Br)cn1; 35.5
- [NH]Cc1cnc(C(N)=O)cn1: [NH-]Cc1cnc(C(N)=O)cn1; 37.9
- [NH]Cc1cnc(C(F)(F)F)cn1: [NH-]Cc1cnc(C(F)(F)F)cn1; 40.1
- [NH]c1cnc(CN)cn1: [NH-]c1cnc(CN)cn1; 54.7
- NCc1cnc(C[O])cn1: NCc1cnc(C[O-])cn1; 56.1
- [NH]c1cnc(C(N)=O)cn1: [NH-]c1cnc(C(N)=O)cn1; 65.5
- [NH]C(=O)c1cnc(N)cn1: [NH-]C(=O)c1cnc(N)cn1; 68.9
- [NH]C(=O)c1cnc(C2CC2)cn1: [NH-]C(=O)c1cnc(C2CC2)cn1; 71.4
- [NH]C(=O)c1cnc(O)cn1: [NH-]C(=O)c1cnc(O)cn1; 73.0
- [NH]C(=O)c1cnc(CN)cn1: [NH-]C(=O)c1cnc(CN)cn1; 74.1
- [NH]C(=O)c1cnc(Cl)cn1: [NH-]C(=O)c1cnc(Cl)cn1; 79.0
- NC(=O)c1cnc([O])cn1: NC(=O)c1cnc([O-])cn1; 80.5